Conformers of NS(=O)(=O)c1cccc2c1CC[C@@H](NC(=O)Nc1cnccn1)N2 (computed, gas phase, atoms numbered as in the SMILES, hydrogens last, ±0.4 kJ/mol):

conformer	shape	ΔE (kJ/mol)
1	H25-N1-S2-O3 -3°; N1-S2-C5-C6 -1°; C12-C13-N14-C15 179°; C13-N14-C15-O16 15°; N14-C15-N17-C18 19°; hydrogen bond N14-H···N23 1.89 Å	0.0
2	H25-N1-S2-O3 -1°; N1-S2-C5-C6 -1°; C12-C13-N14-C15 177°; C13-N14-C15-O16 16°; N14-C15-N17-C18 21°; hydrogen bond N14-H···N23 1.89 Å	0.0
3	H25-N1-S2-O3 147°; N1-S2-C5-C6 118°; C12-C13-N14-C15 179°; C13-N14-C15-O16 9°; N14-C15-N17-C18 12°; hydrogen bond N14-H···N23 1.92 Å	3.9
4	H25-N1-S2-O3 24°; N1-S2-C5-C6 115°; C12-C13-N14-C15 -117°; C13-N14-C15-O16 -1°; N14-C15-N17-C18 1°; hydrogen bond N14-H···N23 1.94 Å	18.4
5	H25-N1-S2-O3 5°; N1-S2-C5-C6 -5°; C12-C13-N14-C15 -100°; C13-N14-C15-O16 -4°; N14-C15-N17-C18 -1°; hydrogen bond N14-H···N23 1.95 Å	21.2